Conformers (computed, isolated molecules, atoms numbered as in the SMILES, hydrogens last, ±0.1 kcal/mol):

C=C[C@H](OC/C=C/C)C(=C)C

| conformer | shape | relative energy (kcal/mol) |
| --- | --- | --- |
| 1 | C1-C2-C3-O4 4°; C2-C3-O4-C5 171°; C3-O4-C5-C6 -177°; O4-C5-C6-C7 -123°; C2-C3-C9-C10 -108° | 0.00 |
| 2 | C1-C2-C3-O4 1°; C2-C3-O4-C5 169°; C3-O4-C5-C6 174°; O4-C5-C6-C7 -3°; C2-C3-C9-C10 -106° | 0.17 |
| 3 | C1-C2-C3-O4 2°; C2-C3-O4-C5 170°; C3-O4-C5-C6 176°; O4-C5-C6-C7 121°; C2-C3-C9-C10 -108° | 0.19 |
| 4 | C1-C2-C3-O4 146°; C2-C3-O4-C5 167°; C3-O4-C5-C6 175°; O4-C5-C6-C7 -2°; C2-C3-C9-C10 -107° | 0.74 |
| 5 | C1-C2-C3-O4 -120°; C2-C3-O4-C5 81°; C3-O4-C5-C6 81°; O4-C5-C6-C7 7°; C2-C3-C9-C10 116° | 0.76 |

C[Si](C)(C)[C@H]1CNC[C@H]2CC[C@H](CCO)[C@@H](CCO)[C@]21N

| conformer | shape | relative energy (kcal/mol) |
| --- | --- | --- |
| 1 | C1-Si2-C5-C6 -78°; C11-C12-C13-C14 136°; C12-C13-C14-O15 -62°; C13-C14-O15-H47 -179°; C12-C16-C17-C18 -173°; Si2 on C5 axial; C10 on C9 axial; C16 on C20 equatorial; N21 on C20 axial; C8 on C9 equatorial; C13 on C12 equatorial; C17 on C16 equatorial; N21 on C20 equatorial; C5 on C20 axial; hydrogen bond O19-H···N21 2.00 Å | 0.00 |
| 2 | C1-Si2-C5-C6 156°; C11-C12-C13-C14 -70°; C12-C13-C14-O15 -88°; C13-C14-O15-H47 -67°; C12-C16-C17-C18 -145°; Si2 on C5 axial; C10 on C9 axial; C16 on C20 equatorial; N21 on C20 axial; C8 on C9 equatorial; C13 on C12 equatorial; C17 on C16 equatorial; N21 on C20 equatorial; C5 on C20 axial; hydrogen bond O19-H···O15 1.89 Å | 0.75 |
| 3 | C1-Si2-C5-C6 -155°; C11-C12-C13-C14 151°; C12-C13-C14-O15 69°; C13-C14-O15-H47 -82°; C12-C16-C17-C18 -65°; Si2 on C5 equatorial; C10 on C9 equatorial; C16 on C20 axial; N21 on C20 equatorial; C8 on C9 axial; C13 on C12 axial; C17 on C16 axial; N21 on C20 axial; C5 on C20 equatorial; hydrogen bond O15-H···O19 1.94 Å | 1.00 |
| 4 | C1-Si2-C5-C6 43°; C11-C12-C13-C14 64°; C12-C13-C14-O15 172°; C13-C14-O15-H47 64°; C12-C16-C17-C18 -110°; Si2 on C5 axial; C10 on C9 axial; C16 on C20 equatorial; N21 on C20 axial; C8 on C9 equatorial; C13 on C12 equatorial; C17 on C16 equatorial; N21 on C20 equatorial; C5 on C20 axial | 1.41 |
| 5 | C1-Si2-C5-C6 -72°; C11-C12-C13-C14 -55°; C12-C13-C14-O15 -63°; C13-C14-O15-H47 -175°; C12-C16-C17-C18 171°; Si2 on C5 axial; C10 on C9 axial; C16 on C20 equatorial; N21 on C20 axial; C8 on C9 equatorial; C13 on C12 equatorial; C17 on C16 equatorial; N21 on C20 equatorial; C5 on C20 axial; hydrogen bond O19-H···N21 1.95 Å | 2.21 |

C[Si](C)(C)[C@H]1CNC[C@H]2CC[C@H](CCO)[C@@H](CCO)[C@@]21N

| conformer | shape | relative energy (kcal/mol) |
| --- | --- | --- |
| 1 | C1-Si2-C5-C6 160°; C11-C12-C13-C14 -67°; C12-C13-C14-O15 177°; C13-C14-O15-H47 59°; C12-C16-C17-C18 50°; hydrogen bond O19-H···N21 1.79 Å | 0.00 |
| 2 | C1-Si2-C5-C6 75°; C11-C12-C13-C14 55°; C12-C13-C14-O15 56°; C13-C14-O15-H47 176°; C12-C16-C17-C18 51° | 1.14 |
| 3 | C1-Si2-C5-C6 42°; C11-C12-C13-C14 59°; C12-C13-C14-O15 55°; C13-C14-O15-H47 61°; C12-C16-C17-C18 -109° | 1.75 |
| 4 | C1-Si2-C5-C6 -47°; C11-C12-C13-C14 61°; C12-C13-C14-O15 175°; C13-C14-O15-H47 -59°; C12-C16-C17-C18 -106° | 3.46 |
| 5 | C1-Si2-C5-C6 67°; C11-C12-C13-C14 60°; C12-C13-C14-O15 -82°; C13-C14-O15-H47 -175°; C12-C16-C17-C18 47° | 3.80 |